Computed vibrations (gas phase, harmonic)

CSc1c(C(=O)O)c(OCP(C)C)cc2ncnnc12, C12H14N3O3PS:

Harmonic vibrations (cm^-1): 22, 37, 44, 58, 64, 77, 91, 114, 141, 148, 152, 172, 185, 191, 203, 212, 245, 256, 270, 292, 308, 313, 360, 395, 422, 519, 530, 533, 569, 589, 623, 644, 657, 684, 722, 727, 730, 754, 768, 788, 794, 822, 846, 868, 872, 892, 924, 951, 972, 974, 981, 991, 1004, 1042, 1055, 1109, 1153, 1200, 1220, 1256, 1281, 1316, 1319, 1334, 1347, 1354, 1379, 1381, 1432, 1465, 1467, 1470, 1473, 1477, 1484, 1490, 1499, 1508, 1541, 1595, 1646, 1815, 3020, 3035, 3038, 3056, 3076, 3126, 3127, 3130, 3131, 3149, 3174, 3206, 3232, 3752
Zero-point energy: 663 kJ/mol
Entropy at 298.15 K (vibrations below 60 cm^-1 counted as 60): 628.6 J/(mol K)
Rotational constants (GHz): 0.469, 0.187, 0.144

C[C@H]1C[C@H](CO)C[C@]1(CCO)N[C@@H]1CNC[C@@H](C=O)C1, C15H28N2O3:

Harmonic vibrations (cm^-1): 32, 38, 55, 70, 77, 87, 98, 123, 152, 158, 183, 209, 216, 237, 245, 266, 269, 286, 286, 296, 324, 352, 375, 404, 421, 432, 469, 479, 514, 549, 581, 608, 628, 651, 695, 709, 723, 765, 818, 828, 838, 857, 878, 888, 897, 912, 927, 929, 950, 958, 962, 975, 1008, 1015, 1021, 1057, 1062, 1084, 1088, 1099, 1110, 1121, 1124, 1148, 1151, 1157, 1171, 1183, 1201, 1204, 1211, 1233, 1251, 1261, 1266, 1278, 1292, 1308, 1323, 1334, 1340, 1347, 1350, 1359, 1373, 1374, 1381, 1386, 1394, 1399, 1404, 1406, 1418, 1419, 1420, 1424, 1472, 1486, 1488, 1492, 1498, 1500, 1503, 1506, 1508, 1510, 1513, 1516, 1535, 1774, 2898, 2983, 3000, 3004, 3016, 3022, 3031, 3033, 3036, 3039, 3045, 3047, 3049, 3059, 3073, 3073, 3077, 3086, 3090, 3096, 3103, 3106, 3118, 3120, 3484, 3508, 3577, 3846
Zero-point energy: 1134 kJ/mol
Entropy at 298.15 K (vibrations below 60 cm^-1 counted as 60): 614.7 J/(mol K)
Rotational constants (GHz): 0.445, 0.241, 0.191

C[C@H]1C[C@H](CO)C[C@@]1(CCO)N[C@H]1CNC[C@H](C=O)C1, C15H28N2O3:

Harmonic vibrations (cm^-1): 25, 32, 47, 58, 74, 87, 104, 123, 134, 163, 184, 195, 211, 241, 255, 268, 279, 287, 302, 322, 337, 362, 383, 400, 428, 438, 454, 465, 492, 500, 540, 607, 628, 638, 669, 690, 740, 773, 789, 832, 849, 868, 884, 891, 899, 903, 926, 951, 954, 960, 977, 1012, 1014, 1030, 1042, 1065, 1066, 1080, 1086, 1093, 1118, 1132, 1138, 1146, 1151, 1160, 1164, 1174, 1194, 1208, 1208, 1221, 1257, 1266, 1275, 1282, 1290, 1300, 1306, 1318, 1322, 1344, 1346, 1351, 1363, 1368, 1372, 1381, 1387, 1396, 1400, 1406, 1419, 1424, 1425, 1428, 1474, 1481, 1489, 1490, 1496, 1498, 1501, 1505, 1508, 1513, 1515, 1518, 1537, 1782, 2897, 2897, 2950, 2995, 2997, 3009, 3018, 3027, 3029, 3031, 3038, 3040, 3044, 3057, 3072, 3077, 3083, 3086, 3086, 3094, 3102, 3103, 3110, 3135, 3512, 3556, 3594, 3842
Zero-point energy: 1132 kJ/mol
Entropy at 298.15 K (vibrations below 60 cm^-1 counted as 60): 616.8 J/(mol K)
Rotational constants (GHz): 0.421, 0.241, 0.180

CN(C)c1[nH]ccc1Nc1cc(Cl)c(C(F)(F)S(N)(=O)=O)[nH]1, C11H14ClF2N5O2S:

Harmonic vibrations (cm^-1): 16, 34, 37, 51, 60, 70, 81, 136, 139, 158, 179, 194, 200, 218, 243, 254, 263, 275, 298, 304, 308, 340, 365, 376, 384, 404, 416, 442, 462, 490, 503, 516, 554, 567, 593, 608, 640, 642, 657, 670, 679, 683, 729, 750, 781, 820, 841, 852, 878, 906, 948, 956, 1039, 1068, 1070, 1083, 1087, 1108, 1126, 1131, 1166, 1177, 1196, 1208, 1213, 1227, 1252, 1284, 1327, 1341, 1354, 1396, 1431, 1445, 1450, 1467, 1474, 1492, 1501, 1507, 1512, 1518, 1533, 1560, 1569, 1591, 1652, 1659, 2965, 2992, 3091, 3091, 3136, 3145, 3241, 3247, 3265, 3278, 3528, 3613, 3643, 3691
Zero-point energy: 700 kJ/mol
Entropy at 298.15 K (vibrations below 60 cm^-1 counted as 60): 640.2 J/(mol K)
Rotational constants (GHz): 0.377, 0.184, 0.152